Calculated bond dissociation enthalpy by substituent (gas phase, 298.15 K, ±0.6 kcal/mol)

| substituent | molecule | product | bond dissociation enthalpy (kcal/mol) |
| --- | --- | --- | --- |
| methylthio | CSc1ccc(C2CC2)cc1 | CSc1[c]cc(C2CC2)cc1 + [H] | 111.3 |
| phenyl | c1ccc(-c2ccc(C3CC3)cc2)cc1 | [c]1cc(C2CC2)ccc1-c1ccccc1 + [H] | 112.3 |
| acetoxy | CC(=O)Oc1ccc(C2CC2)cc1 | CC(=O)Oc1[c]cc(C2CC2)cc1 + [H] | 113.7 |
| trifluoromethyl | FC(F)(F)c1ccc(C2CC2)cc1 | FC(F)(F)c1[c]cc(C2CC2)cc1 + [H] | 113.9 |
| fluoro | Fc1ccc(C2CC2)cc1 | Fc1[c]cc(C2CC2)cc1 + [H] | 114.9 |